**Proton affinities of C#CC(C#C)NC(=O)c1ccccc1, computed (isolated molecules, 298.15 K, from a machine-learned potential, ±0.6 kcal/mol)**

ion formed: atom, proton affinity (kcal/mol)
- C#CC(C#C)NC(=[OH+])c1ccccc1: O, 214.5